Electron affinities of radicals, computed (gas phase, 298.15 K, machine-learned potential, ±2 kJ/mol)

| radical | anion | electron affinity (kJ/mol) |
| --- | --- | --- |
| [C]#CCCC(=O)C(C)=O | [C-]#CCCC(=O)C(C)=O | 326.6 |
| C#CC[CH]C(=O)C(C)=O | C#CC[CH-]C(=O)C(C)=O | 234.0 |
| C#CCCC(=O)C([CH2])=O | C#CCCC(=O)C([CH2-])=O | 237.0 |
| C=CC[CH]C(=O)C(C)=O | C=CC[CH-]C(=O)C(C)=O | 223.3 |
| [CH2]C(=O)C(=O)CCC=C | C=CCCC(=O)C([CH2-])=O | 229.7 |